# Isomers, calculated (isolated molecules, 298.15 K)

## C9H12O2S (±0.2 kcal/mol)

isomer: relative enthalpy (kcal/mol)
- CC(=O)[C@H]1C=C[C@@H]([S@@](C)=O)C=C1: 0.0
- CC(=O)[C@H]1C=C[C@H]([S@@](C)=O)C=C1: 0.5

## C8H11NS3 (±0.5 kcal/mol)

- Nc1ccc(CSSCS)cc1: 0.0
- CSCSSCc1ccncc1: 8.9

## C10H19NS (±0.2 kcal/mol)

- C1CSCC[C@@H]2CNCC[C@@H]2C1: 0.0
- C1CSCC[C@@H]2CNCC[C@H]2C1: 0.5

## C13H14O2 (±0.2 kcal/mol)

- C=C(/C=C/c1ccc(OC)cc1)C(C)=O: 0.0
- C=C(/C=C\c1ccc(OC)cc1)C(C)=O: 2.6

## C10H24BrN4O4PS (±0.3 kcal/mol)

- CCN1C[C@@](O)(Br)[C@@](NN)(P(C)C)[C@@H](O)C[C@H]1S(N)(=O)=O: 0.0
- CCN1C[C@@](O)(Br)[C@@](NN)(P(C)C)[C@@H](O)C[C@@H]1S(N)(=O)=O: 0.0
- CCN1C[C@@](O)(Br)[C@](NN)(P(C)C)[C@@H](O)C[C@@H]1S(N)(=O)=O: 0.0
- CCN1C[C@@](O)(Br)[C@@](NN)(P(C)C)[C@H](O)C[C@H]1S(N)(=O)=O: 0.8

## C11H11ClN4OS2 (±0.3 kcal/mol)

- Clc1nsc(OC[C@@H]2CC[C@@H]2/N=C/c2nccs2)n1: 0.0
- Clc1nsc(OC[C@@H]2CC[C@H]2/N=C/c2nccs2)n1: 0.0
- Clc1nsc(OC[C@@H]2CC[C@H]2/N=C\c2nccs2)n1: 3.6
- Clc1nsc(OC[C@@H]2CC[C@@H]2/N=C\c2nccs2)n1: 5.2

## C12H17F3O6S (±0.3 kcal/mol)

- COC(=O)[C@@H]1CC[C@](C=O)(OC(F)(F)F)C[C@@]1(C)S(C)(=O)=O: 0.0
- COC(=O)[C@@H]1CC[C@@](C=O)(OC(F)(F)F)C[C@]1(C)S(C)(=O)=O: 0.7
- COC(=O)[C@@H]1CC[C@@](C=O)(OC(F)(F)F)C[C@@]1(C)S(C)(=O)=O: 1.4
- COC(=O)[C@@H]1CC[C@](C=O)(OC(F)(F)F)C[C@]1(C)S(C)(=O)=O: 1.9

## C11H18S2 (±0.2 kcal/mol)

- C1CC[C@@]23CSCS[C@@H]2CC[C@H]3C1: 0.0
- C1CC[C@@]23CSCS[C@H]2CC[C@H]3C1: 2.1
- C1CC[C@@]23CSCS[C@@H]2CC[C@@H]3C1: 4.1
- C1CC[C@@]23CSCS[C@H]2CC[C@@H]3C1: 14.4